**Dissociation curves, computed (gas phase, molecules kept rigid in the shapes that they have in contact, zero with the same shapes far apart, ±0.4 kJ/mol)**

SC1=NCCO1 and acetic acid (CC(=O)O), N···H:

distance (Å)  interaction energy (kJ/mol)
1.37          -12
1.57          -41
1.77          -47
1.97          -44
2.17          -38
2.47          -28
2.77          -20
3.27          -11
3.77          -6
4.77          -2
5.77          -1
7.77          0

CC[C@@H](Br)CO and formaldehyde (C=O), Br···C:

distance (Å)  interaction energy (kJ/mol)
3.28          -16
3.48          -26
3.68          -28
3.88          -27
4.08          -23
4.38          -18
4.68          -13
5.18          -7
5.68          -4
6.68          -2
7.68          -1
9.68          0

N[C@@H](Cl)CO and formaldehyde (C=O), Cl···C:

distance (Å)  interaction energy (kJ/mol)
3.27          -12
3.47          -22
3.67          -24
3.87          -23
4.07          -20
4.37          -15
4.67          -11
5.17          -7
5.67          -4
6.67          -2
7.67          -1
9.67          0